# Conformers (calculated, gas phase, atoms numbered as in the SMILES, hydrogens last, ±0.4 kJ/mol)

## O/N=C/c1cncc([C@@](O)(F)Nc2ccncc2)c1

conformer: shape, ΔE (kJ/mol)
1: H20-O1-N2-C3 -180°; N2-C3-C4-C5 -178°; C7-C8-C9-O10 176°; C8-C9-O10-H24 -169°; C8-C9-N12-C13 48°, 0.0
2: H20-O1-N2-C3 179°; N2-C3-C4-C5 -5°; C7-C8-C9-O10 162°; C8-C9-O10-H24 -171°; C8-C9-N12-C13 50°, 2.2
3: H20-O1-N2-C3 180°; N2-C3-C4-C5 0°; C7-C8-C9-O10 169°; C8-C9-O10-H24 -170°; C8-C9-N12-C13 48°, 2.2
4: H20-O1-N2-C3 -179°; N2-C3-C4-C5 3°; C7-C8-C9-O10 -19°; C8-C9-O10-H24 -171°; C8-C9-N12-C13 48°, 2.8
5: H20-O1-N2-C3 -180°; N2-C3-C4-C5 0°; C7-C8-C9-O10 -7°; C8-C9-O10-H24 -169°; C8-C9-N12-C13 47°, 2.9

## O/N=C\c1cncc([C@@](O)(F)Nc2ccncc2)c1

1: H20-O1-N2-C3 -180°; N2-C3-C4-C5 180°; C7-C8-C9-O10 -12°; C8-C9-O10-H24 -170°; C8-C9-N12-C13 48°, 0.0
2: H20-O1-N2-C3 -175°; N2-C3-C4-C5 166°; C7-C8-C9-O10 -35°; C8-C9-O10-H24 -173°; C8-C9-N12-C13 52°, 0.2
3: H20-O1-N2-C3 180°; N2-C3-C4-C5 -176°; C7-C8-C9-O10 -171°; C8-C9-O10-H24 -169°; C8-C9-N12-C13 49°, 1.1
4: H20-O1-N2-C3 -180°; N2-C3-C4-C5 -3°; C7-C8-C9-O10 162°; C8-C9-O10-H24 -171°; C8-C9-N12-C13 49°, 3.3